# Proton affinities (calculated, isolated molecules, 298.15 K, ±0.5 kcal/mol)

## COc1ccncc1-c1ccccc1

ion formed,atom,proton affinity (kcal/mol)
COc1cc[nH+]cc1-c1ccccc1,N,233.0
C[OH+]c1ccncc1-c1ccccc1,O,188.6

## COc1ccncc1Br

ion formed,atom,proton affinity (kcal/mol)
COc1cc[nH+]cc1Br,N,225.5
C[OH+]c1ccncc1Br,O,179.9